Geometry, computed (isolated molecules, Å, at the energy minimum)

45
C15H22F3NO3S
H -1.08 -3.36 -2.66
H 1.60 0.40 1.39
H -0.15 -2.17 -0.85
H -1.36 -3.16 1.14
C 3.69 2.11 2.05
H 4.03 1.28 1.43
H 2.51 2.16 -0.47
H -2.63 -0.85 -3.13
H -3.71 -3.08 0.30
C -1.72 -2.56 -2.25
N -0.67 -0.33 -2.69
C -3.04 -3.87 -0.05
F 0.81 4.12 2.54
H -0.94 -4.28 -0.14
H -4.36 -4.41 -1.68
C 1.31 1.28 1.96
F -0.99 2.99 2.17
H 3.07 4.15 1.77
O 1.30 0.23 -0.89
H -2.69 -4.97 -1.86
C 0.95 2.36 0.95
H 2.20 2.45 3.56
C 3.32 3.29 1.15
O -0.02 1.85 -0.00
C 2.17 2.93 0.22
H 0.25 -0.73 -2.59
C 2.49 1.66 2.87
H 0.43 1.02 2.54
C -3.31 -4.14 -1.51
C 0.23 0.79 -0.77
C 0.12 3.47 1.59
H 2.75 0.79 3.47
C -1.02 0.34 -1.47
C -1.65 -1.31 -3.14
H -3.24 -4.76 0.55
H 4.18 3.58 0.54
S -1.92 -0.72 -0.23
O -3.07 -2.99 -2.30
H 1.86 3.79 -0.38
H -1.42 -1.59 -4.16
H -1.69 1.18 -1.65
F -0.26 4.39 0.70
C -1.23 -2.29 -0.83
C -1.59 -3.44 0.11
H 4.51 2.38 2.71
SMILES: O=C(OC1(C(F)(F)F)CCCCC1)[C@H]1NC[C@@H]2OCCC[C@@H]2S1

25
C8H10FN3O3
N 1.87 -1.53 -1.06
C -0.10 4.09 0.84
C 0.22 -0.03 -0.19
H 2.09 1.00 -0.34
C 0.73 2.85 0.69
C 1.09 1.07 -0.77
C 1.04 -3.46 -0.56
H 1.00 -4.53 -0.49
N 0.63 -1.35 -0.51
C -2.47 -2.12 -0.13
H -2.29 -1.63 -1.08
F 2.08 3.18 0.80
H -3.30 -2.83 -0.21
O -1.37 -3.81 1.13
H 1.19 0.91 -1.84
C 0.09 -2.56 -0.17
H 0.14 4.78 0.03
H -1.15 3.83 0.81
O -0.76 0.15 0.49
H 0.54 2.11 1.47
N 2.10 -2.79 -1.10
H 0.13 4.57 1.79
C -1.27 -2.87 0.37
O 0.51 2.32 -0.57
H -2.74 -1.36 0.60
SMILES: CC(=O)c1cnnn1C(=O)CO[C@H](C)F